Proton affinities (calculated, isolated molecules, 298.15 K, from a machine-learned potential, ±0.02 eV)

**CC(=O)CC1CC(=O)OC1=O**

ion formed: atom | proton affinity (eV)
CC(=[OH+])CC1CC(=O)OC1=O: O | 8.761
CC(=O)CC1CC(=O)OC1=[OH+]: O | 8.748
CC(=O)CC1CC(=[OH+])OC1=O: O | 8.561

**CC(=O)OC(C)CC[N+](=O)[O-]**

CC(=[OH+])OC(C)CC[N+](=O)[O-]: O | 8.834
CC(=O)[OH+]C(C)CC[N+](=O)[O-]: O | 8.401